# Calculated enthalpies of homolysis of CSCNC(=O)NCO (gas phase, 298.15 K, from a machine-learned potential, ±0.5 kcal/mol)

bond	radicals formed	enthalpy of homolysis (kcal/mol)
C-S	[CH3] + O=C(NCO)NC[S]	75.1
C-S	C[S] + [CH2]NC(=O)NCO	68.1
C-N	[CH2]SC + [NH]C(=O)NCO	85.7
C-N	CSC[NH] + O=[C]NCO	97.0
C-N	CSCN[C]=O + [NH]CO	96.7
C-N	CSCNC([NH])=O + [CH2]O	94.4
C-O	[CH2]NC(=O)NCSC + [OH]	94.4
C-H	[CH2]SCNC(=O)NCO + [H]	94.5
C-H	CS[CH]NC(=O)NCO + [H]	92.6
N-H	CSC[N]C(=O)NCO + [H]	103.0
N-H	CSCNC(=O)[N]CO + [H]	104.5
C-H	CSCNC(=O)N[CH]O + [H]	95.6
O-H	CSCNC(=O)NC[O] + [H]	108.1